## Electron affinities of radicals (computed, isolated molecules, 298.15 K, ±0.02 eV)

radical	anion	electron affinity (eV)
C=CCC(C(=O)[N]CF)[N+](=O)[O-]	C=CCC(C(=O)[N-]CF)[N+](=O)[O-]	3.789
C=CC[C](CN)C(=O)NCCc1ccccc1	C=CC[C-](CN)C(=O)NCCc1ccccc1	1.674
C=CCC(CN)C(=O)[N]CCc1ccccc1	C=CCC(CN)C(=O)[N-]CCc1ccccc1	3.154
C=CC[C](CO)C(=O)NCC#N	C=CC[C-](CO)C(=O)NCC#N	2.188
C=CCC(CO)C(=O)[N]CC#N	C=CCC(CO)C(=O)[N-]CC#N	3.881
C=CCC(CO)C(=O)N[CH]C#N	C=CCC(CO)C(=O)N[CH-]C#N	1.822
C=CC[C](CO)C(=O)NCO	C=CC[C-](CO)C(=O)NCO	2.147
C=CCC(CO)C(=O)[N]CO	C=CCC(CO)C(=O)[N-]CO	3.431
C=CCC(CO)C(=O)NC[O]	C=CCC(CO)C(=O)NC[O-]	2.718
C=CC[N]C(=O)C(Br)CC(C)=O	C=CC[N-]C(=O)C(Br)CC(C)=O	3.372
C=CCNC(=O)[C](Br)CC(C)=O	C=CCNC(=O)[C-](Br)CC(C)=O	1.904
[CH2]C(=O)CC(Br)C(=O)NCC=C	C=CCNC(=O)C(Br)CC([CH2-])=O	2.671
C=CC[N]C(=O)C(CC(=O)O)C(C)(C)C	C=CC[N-]C(=O)C(CC(=O)O)C(C)(C)C	3.133
C=CCNC(=O)[C](CC(=O)O)C(C)(C)C	C=CCNC(=O)[C-](CC(=O)O)C(C)(C)C	2.261
C=CCNC(=O)C([CH]C(=O)O)C(C)(C)C	C=CCNC(=O)C([CH-]C(=O)O)C(C)(C)C	2.387
C=CCNC(=O)C(CC([O])=O)C(C)(C)C	C=CCNC(=O)C(CC(=O)[O-])C(C)(C)C	3.999
C=CC[N]C(=O)C(CC(C)(C)C)c1ccccc1	C=CC[N-]C(=O)C(CC(C)(C)C)c1ccccc1	3.036
C=CCNC(=O)[C](CC(C)(C)C)c1ccccc1	C=CCNC(=O)[C-](CC(C)(C)C)c1ccccc1	1.811
C=CC[N]C(=O)C(CC)CN	C=CC[N-]C(=O)C(CC)CN	2.918
C=CCNC(=O)[C](CC)CN	C=CCNC(=O)[C-](CC)CN	1.438